Geometry (computed, isolated molecules, Å, at the energy minimum)

41
C15H17ClF3N5
C 1.262 2.836 -0.703
H 0.159 -0.383 2.678
N -0.152 -0.483 -2.637
C -1.652 -0.731 1.589
Cl -0.705 1.740 2.285
H 5.668 -0.123 -1.019
C -2.573 -0.725 2.810
H -2.649 -1.278 4.895
C -0.930 -1.262 -3.399
H -0.573 -1.486 -4.394
C 2.563 0.800 -1.364
N 4.002 -0.772 -2.088
H -3.435 -0.613 0.393
F 1.752 2.877 0.540
H 1.534 0.524 0.989
H 2.044 -0.720 -2.715
C -0.360 0.042 1.821
N 0.197 0.626 -0.589
F 0.055 3.393 -0.682
N -2.584 -1.453 -1.711
C 4.629 0.041 -1.243
N 2.753 -0.289 -2.145
H -1.165 -0.458 4.444
C -1.844 -0.652 -0.954
C -1.909 -1.176 4.103
H -2.741 -2.413 -3.538
H 0.832 1.577 -2.298
H -2.983 0.278 2.936
H -3.415 -1.382 2.583
H -1.419 -2.144 3.979
C 0.633 0.009 0.669
H 0.905 -1.040 0.502
F 2.048 3.607 -1.464
C -0.591 -0.185 -1.418
C -2.416 -0.230 0.362
C 3.775 1.048 -0.751
H -1.342 -1.769 1.409
H -2.462 0.862 0.403
C -2.125 -1.766 -2.930
H 4.009 1.841 -0.065
C 1.203 1.428 -1.285
SMILES: CC[C@H]1Cc2nccnc2N([C@H](c2ccn[nH]2)C(F)(F)F)C[C@H]1Cl

41
C15H17ClF3N5
C 1.902 0.065 1.257
N 0.706 -0.282 0.498
C 0.968 -0.185 -3.556
C 1.850 2.070 2.990
F 1.067 -0.937 3.257
H 2.568 1.213 -3.221
H -4.093 -1.753 -2.166
C 1.904 3.453 2.724
C 0.827 -0.231 -0.896
N 0.059 -1.004 -3.011
H -1.193 -1.774 1.624
C -0.012 -1.051 -1.686
N 2.015 3.704 1.423
Cl -2.982 -0.352 2.091
H 2.753 -0.104 0.599
H -2.174 0.479 -1.333
F 3.202 -0.707 3.065
H -2.686 -1.198 -3.079
C -0.958 -2.035 -1.066
C 1.817 0.575 -2.778
H -0.388 -2.687 -0.398
H 1.867 4.271 3.422
F 2.166 -2.183 1.891
H -2.831 -2.215 -0.072
H -0.405 0.522 2.060
C -2.855 -0.339 -1.087
H 2.110 2.377 -0.145
C -1.615 -0.930 1.080
C -2.122 -1.408 -0.279
H 1.021 -0.157 -4.635
N 2.038 2.491 0.853
C -0.578 0.182 1.043
C 1.943 1.480 1.747
H 1.768 1.578 3.941
N 1.741 0.564 -1.440
H -3.643 0.088 -0.467
C 2.081 -0.946 2.383
H -1.352 -2.645 -1.876
C -3.458 -0.890 -2.374
H -4.071 -0.136 -2.863
H -0.956 1.039 0.480
SMILES: CC[C@H]1Cc2nccnc2N([C@@H](c2ccn[nH]2)C(F)(F)F)C[C@H]1Cl

41
C15H17ClF3N5
H -1.344 -0.840 0.415
C -3.123 0.935 1.179
N 0.034 1.749 2.529
N 1.857 -0.073 1.470
C 0.006 1.431 1.246
C 2.005 -1.964 -1.212
C -0.369 -0.103 -1.354
H -2.556 0.615 2.058
C 2.423 0.116 -2.555
C 1.806 -2.911 -2.196
H -4.472 2.540 0.641
C 2.079 -0.468 -1.190
C -1.584 -0.212 -0.444
H -0.245 -1.062 -1.856
Cl -2.841 -1.114 -1.351
N 1.967 -3.970 -0.195
C 1.795 -4.138 -1.503
F 1.519 -0.170 -3.500
H -0.505 2.404 -0.559
C -2.157 1.129 0.013
H 2.214 -2.226 0.862
H 2.912 -0.172 -0.553
N 0.892 0.178 -0.645
H -3.295 2.990 1.876
H 1.670 -5.130 -1.899
N 2.094 -2.645 -0.046
F 3.598 -0.354 -2.974
H 1.697 -2.742 -3.251
H -4.658 1.968 2.296
H 2.660 -0.158 3.374
H -0.556 0.650 -2.123
H 0.999 1.447 4.339
C 0.976 1.173 3.295
C 0.922 0.487 0.708
F 2.516 1.444 -2.488
C -1.003 2.083 0.358
H -3.805 0.122 0.926
H -1.384 2.968 0.862
C 1.887 0.289 2.763
H -2.702 1.554 -0.835
C -3.929 2.182 1.516
SMILES: CC[C@H]1Cc2nccnc2N([C@@H](c2ccn[nH]2)C(F)(F)F)C[C@@H]1Cl

39
C17H17FN4
H 0.375 -1.561 0.040
C 0.951 0.487 -0.259
H 1.795 -1.997 1.974
C -0.770 1.465 2.977
N -0.662 1.245 4.285
C -0.042 0.771 2.017
H -0.244 2.140 0.413
N -2.521 1.874 -3.919
C -0.218 1.054 0.545
C 2.322 -1.544 -0.814
H -2.358 0.868 0.750
C -2.373 2.264 -1.554
H 1.958 -1.434 -1.838
C 1.280 -0.953 0.129
F -1.970 -0.131 -4.743
H -1.469 2.241 2.678
H 3.240 -0.952 -0.739
H -1.585 -0.580 0.127
H 0.312 0.093 5.685
H -2.507 2.951 -0.731
H 1.836 1.105 -0.082
C -2.654 2.669 -2.847
C -1.925 0.963 -1.319
C 1.737 -0.982 1.583
H 1.713 -3.607 -0.621
C -1.786 0.132 -2.433
H 0.737 0.551 -1.328
C 2.624 -3.012 -0.549
C 0.212 0.296 4.627
N 0.973 -0.424 3.812
H 2.748 -0.565 1.657
C -1.584 0.509 0.070
H 3.333 -3.400 -1.278
H -3.004 3.672 -3.047
C 0.850 -0.188 2.498
H 3.053 -3.165 0.441
C -1.328 -1.217 -2.317
N -0.942 -2.302 -2.197
C -2.104 0.662 -3.690
SMILES: CC[C@H]1Cc2ncncc2[C@H](Cc2ccnc(F)c2C#N)C1

39
C17H17FN4
C 0.237 -0.669 0.269
H 0.809 -0.504 1.184
H -1.598 2.566 -1.779
C -0.576 -0.565 -2.456
H 1.004 -3.291 0.202
N -1.036 -0.642 -3.712
C 2.700 -3.339 -1.126
H -2.237 0.435 0.703
C -0.685 0.808 4.387
H -0.601 -1.326 0.533
C 0.064 3.554 1.381
H 1.871 -0.690 -1.112
H -2.068 0.342 -5.190
N -1.904 1.569 -3.545
H -1.851 2.101 0.287
H -1.757 -0.369 2.954
C 0.239 2.736 3.696
H 3.214 -4.156 -0.624
C -0.795 0.566 -1.667
H -0.487 -2.534 -1.662
C -1.436 1.175 0.685
C -0.212 2.573 2.384
N 0.028 1.905 4.678
H -0.857 0.128 5.210
H 0.785 -2.131 -2.796
C 1.775 -2.606 -0.164
C 1.094 -1.383 -0.768
C -0.310 0.665 -0.237
C -1.187 0.532 3.126
N 0.256 4.311 0.526
F 0.939 3.825 3.979
H 0.501 1.401 -0.216
C -1.687 0.416 -4.180
C 0.211 -1.742 -1.956
C -1.447 1.625 -2.295
H 2.153 -3.762 -1.967
C -0.952 1.425 2.082
H 2.345 -2.286 0.712
H 3.457 -2.663 -1.526
SMILES: CC[C@H]1Cc2ncncc2[C@@H](Cc2ccnc(F)c2C#N)C1

35
C12H14ClN5O3
N -2.601 -3.434 -1.742
C 0.343 -0.398 2.985
O 3.009 4.847 -1.708
C 0.429 -1.492 -1.310
H 0.731 -0.828 -2.115
H 0.935 -0.310 0.392
Cl 1.870 -2.511 -0.964
H 0.773 0.450 2.453
C 1.435 3.098 -1.679
H -1.692 0.196 -1.065
C 2.280 3.965 -1.024
C -0.706 -2.347 -1.714
C 0.747 2.248 -0.829
N 2.421 3.980 0.309
H 3.520 5.348 -1.060
C -2.022 -2.147 0.419
H -1.152 1.064 0.390
H 0.137 -0.074 4.003
H 1.090 -1.191 3.031
C -0.931 -0.895 2.315
H -2.805 -1.383 0.431
N -2.073 -3.636 -2.862
O -0.813 -2.935 -2.902
O -0.104 1.374 -1.370
C -0.702 -1.582 0.969
H -2.369 -2.960 1.057
N 1.733 3.140 1.040
H -1.427 -1.619 2.966
H -1.636 -0.068 2.197
C -1.793 -2.633 -0.965
C 0.022 -0.692 -0.062
H -0.034 -2.431 1.144
N 0.898 2.271 0.498
H 1.314 3.082 -2.749
C -0.826 0.502 -0.480
SMILES: CC[C@H]1Cc2nnoc2[C@H](Cl)[C@H]1COc1cc(O)nnn1